Effects of one substituent (calculated, gas phase, 298.15 K, ±0.5 kcal/mol)

Bond dissociation enthalpy:

| substituent | molecule | product | bond dissociation enthalpy (kcal/mol) |
| --- | --- | --- | --- |
| tert-butyl | COc1ccc2cccc(C(C)(C)C)c2c1 | COc1[c]c2c(C(C)(C)C)cccc2cc1 + [H] | 108.1 |
| acetyl | COc1ccc2cccc(C(C)=O)c2c1 | COc1[c]c2c(C(C)=O)cccc2cc1 + [H] | 110.9 |
| acetamido | COc1ccc2cccc(NC(C)=O)c2c1 | COc1[c]c2c(NC(C)=O)cccc2cc1 + [H] | 111.0 |
| isopropyl | COc1ccc2cccc(C(C)C)c2c1 | COc1[c]c2c(C(C)C)cccc2cc1 + [H] | 111.5 |
| nitro | COc1ccc2cccc([N+](=O)[O-])c2c1 | COc1[c]c2c([N+](=O)[O-])cccc2cc1 + [H] | 111.8 |
| methoxycarbonyl | COC(=O)c1cccc2ccc(OC)cc12 | COC(=O)c1cccc2ccc(OC)[c]c12 + [H] | 111.9 |
| aminomethyl | COc1ccc2cccc(CN)c2c1 | COc1[c]c2c(CN)cccc2cc1 + [H] | 111.9 |
| amino | COc1ccc2cccc(N)c2c1 | COc1[c]c2c(N)cccc2cc1 + [H] | 111.9 |
| ethyl | CCc1cccc2ccc(OC)cc12 | CCc1cccc2ccc(OC)[c]c12 + [H] | 112.1 |
| carboxy | COc1ccc2cccc(C(=O)O)c2c1 | COc1[c]c2c(C(=O)O)cccc2cc1 + [H] | 112.1 |
| vinyl | C=Cc1cccc2ccc(OC)cc12 | C=Cc1cccc2ccc(OC)[c]c12 + [H] | 112.1 |
| phenyl | COc1ccc2cccc(-c3ccccc3)c2c1 | COc1[c]c2c(-c3ccccc3)cccc2cc1 + [H] | 112.3 |
| carbamoyl | COc1ccc2cccc(C(N)=O)c2c1 | COc1[c]c2c(C(N)=O)cccc2cc1 + [H] | 112.4 |
| mercapto | COc1ccc2cccc(S)c2c1 | COc1[c]c2c(S)cccc2cc1 + [H] | 112.4 |
| formyl | COc1ccc2cccc(C=O)c2c1 | COc1[c]c2c(C=O)cccc2cc1 + [H] | 112.5 |
| methyl | COc1ccc2cccc(C)c2c1 | COc1[c]c2c(C)cccc2cc1 + [H] | 112.6 |
| dimethylamino | COc1ccc2cccc(N(C)C)c2c1 | COc1[c]c2c(N(C)C)cccc2cc1 + [H] | 112.7 |
| methylsulfonyl | COc1ccc2cccc(S(C)(=O)=O)c2c1 | COc1[c]c2c(S(C)(=O)=O)cccc2cc1 + [H] | 112.7 |
| cyclopropyl | COc1ccc2cccc(C3CC3)c2c1 | COc1[c]c2c(C3CC3)cccc2cc1 + [H] | 112.9 |
| hydroxy | COc1ccc2cccc(O)c2c1 | COc1[c]c2c(O)cccc2cc1 + [H] | 113.1 |
| trifluoromethyl | COc1ccc2cccc(C(F)(F)F)c2c1 | COc1[c]c2c(C(F)(F)F)cccc2cc1 + [H] | 113.1 |
| methylthio | COc1ccc2cccc(SC)c2c1 | COc1[c]c2c(SC)cccc2cc1 + [H] | 113.3 |
| hydroxymethyl | COc1ccc2cccc(CO)c2c1 | COc1[c]c2c(CO)cccc2cc1 + [H] | 113.3 |
| H | COc1ccc2ccccc2c1 | COc1[c]c2ccccc2cc1 + [H] | 113.4 |
| acetoxy | COc1ccc2cccc(OC(C)=O)c2c1 | COc1[c]c2c(OC(C)=O)cccc2cc1 + [H] | 113.5 |
| bromo | COc1ccc2cccc(Br)c2c1 | COc1[c]c2c(Br)cccc2cc1 + [H] | 113.6 |
| chloro | COc1ccc2cccc(Cl)c2c1 | COc1[c]c2c(Cl)cccc2cc1 + [H] | 113.9 |
| ethynyl | C#Cc1cccc2ccc(OC)cc12 | C#Cc1cccc2ccc(OC)[c]c12 + [H] | 114.1 |
| methoxy | COc1ccc2cccc(OC)c2c1 | COc1[c]c2c(OC)cccc2cc1 + [H] | 114.1 |
| fluoro | COc1ccc2cccc(F)c2c1 | COc1[c]c2c(F)cccc2cc1 + [H] | 114.5 |
| cyano | COc1ccc2cccc(C#N)c2c1 | COc1[c]c2c(C#N)cccc2cc1 + [H] | 114.5 |

Loss of water:

| substituent | molecule | product | reaction enthalpy (kcal/mol) |
| --- | --- | --- | --- |
| amino | NC(O)CC(=O)O | NC=CC(=O)O + O | 4.1 |
| 2-furyl | O=C(O)CC(O)c1ccco1 | O=C(O)C=Cc1ccco1 + O | 5.6 |
| propynyl | CC#CC(O)CC(=O)O | CC#CC=CC(=O)O + O | 6.1 |
| ethynyl | C#CC(O)CC(=O)O | C#CC=CC(=O)O + O | 6.6 |
| hydroxy | O=C(O)CC(O)O | O=C(O)C=CO + O | 7.2 |
| 4-pyridyl | O=C(O)CC(O)c1ccncc1 | O=C(O)C=Cc1ccncc1 + O | 9.0 |
| H | O=C(O)CCO | C=CC(=O)O + O | 10.7 |
| chloro | O=C(O)CC(O)Cl | O=C(O)C=CCl + O | 15.2 |